# Calculated tautomers (isolated molecules, 298.15 K, ±0.02 eV)

{"tautomer_a": "CC(O)=NCOC(=O)NCS", "tautomer_b": "CC(=O)NCOC(=O)NCS", "delta_h_a_to_b_ev": -0.550, "delta_g_a_to_b_ev": -0.607, "b_at_equilibrium": ">99"}
{"tautomer_a": "C=C(O)NCOC(O)=NCS", "tautomer_b": "CC(=O)NCOC(=O)NCS", "delta_h_a_to_b_ev": -2.017, "delta_g_a_to_b_ev": -2.032, "b_at_equilibrium": ">99"}
{"tautomer_a": "CC(O)=NCOC(O)=NCS", "tautomer_b": "CC(=O)NCOC(=O)NCS", "delta_h_a_to_b_ev": -1.373, "delta_g_a_to_b_ev": -1.421, "b_at_equilibrium": ">99"}
{"tautomer_a": "CC(=O)NCOC(O)=NCS", "tautomer_b": "CC(=O)NCOC(=O)NCS", "delta_h_a_to_b_ev": -0.951, "delta_g_a_to_b_ev": -0.954, "b_at_equilibrium": ">99"}